## Tautomeric equilibria, computed (isolated molecules, 298.15 K, machine-learned potential, ±0.4 kcal/mol)

{"tautomer_a": "N=CC(O)NCCCl", "tautomer_b": "NCC(=O)NCCCl", "delta_h_a_to_b_kcal_per_mol": -23.8, "delta_g_a_to_b_kcal_per_mol": -24.0, "b_at_equilibrium": ">99"}
{"tautomer_a": "NCC(O)=NCCCl", "tautomer_b": "NCC(=O)NCCCl", "delta_h_a_to_b_kcal_per_mol": -13.8, "delta_g_a_to_b_kcal_per_mol": -13.6, "b_at_equilibrium": ">99"}
{"tautomer_a": "NC=C(O)NCCCl", "tautomer_b": "NCC(=O)NCCCl", "delta_h_a_to_b_kcal_per_mol": -22.5, "delta_g_a_to_b_kcal_per_mol": -23.0, "b_at_equilibrium": ">99"}
{"tautomer_a": "N=CC(O)NCCl", "tautomer_b": "NCC(=O)NCCl", "delta_h_a_to_b_kcal_per_mol": -21.7, "delta_g_a_to_b_kcal_per_mol": -22.1, "b_at_equilibrium": ">99"}
{"tautomer_a": "NC=C(O)NCCl", "tautomer_b": "NCC(=O)NCCl", "delta_h_a_to_b_kcal_per_mol": -19.9, "delta_g_a_to_b_kcal_per_mol": -20.5, "b_at_equilibrium": ">99"}
{"tautomer_a": "NCC(O)=NCCl", "tautomer_b": "NCC(=O)NCCl", "delta_h_a_to_b_kcal_per_mol": -16.7, "delta_g_a_to_b_kcal_per_mol": -16.8, "b_at_equilibrium": ">99"}
{"tautomer_a": "NCCNC(O)=C(N)N", "tautomer_b": "NCCNC(=O)C(N)N", "delta_h_a_to_b_kcal_per_mol": -24.5, "delta_g_a_to_b_kcal_per_mol": -25.2, "b_at_equilibrium": ">99"}
{"tautomer_a": "N=C(N)C(O)NCCN", "tautomer_b": "NCCNC(=O)C(N)N", "delta_h_a_to_b_kcal_per_mol": -11.3, "delta_g_a_to_b_kcal_per_mol": -11.9, "b_at_equilibrium": ">99"}
{"tautomer_a": "NCCN=C(O)C(N)N", "tautomer_b": "NCCNC(=O)C(N)N", "delta_h_a_to_b_kcal_per_mol": -11.7, "delta_g_a_to_b_kcal_per_mol": -12.5, "b_at_equilibrium": ">99"}
{"tautomer_a": "N=C(Br)C(O)NCN", "tautomer_b": "NCNC(=O)C(N)Br", "delta_h_a_to_b_kcal_per_mol": -22.6, "delta_g_a_to_b_kcal_per_mol": -23.1, "b_at_equilibrium": ">99"}
{"tautomer_a": "NCNC(O)=C(N)Br", "tautomer_b": "NCNC(=O)C(N)Br", "delta_h_a_to_b_kcal_per_mol": -22.6, "delta_g_a_to_b_kcal_per_mol": -23.1, "b_at_equilibrium": ">99"}
{"tautomer_a": "NCN=C(O)C(N)Br", "tautomer_b": "NCNC(=O)C(N)Br", "delta_h_a_to_b_kcal_per_mol": -10.4, "delta_g_a_to_b_kcal_per_mol": -11.3, "b_at_equilibrium": ">99"}
{"tautomer_a": "NCNC(O)=C(N)CN", "tautomer_b": "NCNC(=O)C(N)CN", "delta_h_a_to_b_kcal_per_mol": -23.1, "delta_g_a_to_b_kcal_per_mol": -23.2, "b_at_equilibrium": ">99"}
{"tautomer_a": "NCN=C(O)C(N)CN", "tautomer_b": "NCNC(=O)C(N)CN", "delta_h_a_to_b_kcal_per_mol": -11.3, "delta_g_a_to_b_kcal_per_mol": -11.7, "b_at_equilibrium": ">99"}
{"tautomer_a": "NC=C(N)C(O)NCN", "tautomer_b": "NCNC(=O)C(N)CN", "delta_h_a_to_b_kcal_per_mol": -23.2, "delta_g_a_to_b_kcal_per_mol": -23.2, "b_at_equilibrium": ">99"}
{"tautomer_a": "N=CC(N)C(O)NCN", "tautomer_b": "NCNC(=O)C(N)CN", "delta_h_a_to_b_kcal_per_mol": -24.4, "delta_g_a_to_b_kcal_per_mol": -24.9, "b_at_equilibrium": ">99"}
{"tautomer_a": "NCN=C(O)C(N)N", "tautomer_b": "NCNC(=O)C(N)N", "delta_h_a_to_b_kcal_per_mol": -13.7, "delta_g_a_to_b_kcal_per_mol": -13.8, "b_at_equilibrium": ">99"}
{"tautomer_a": "NCNC(O)=C(N)N", "tautomer_b": "NCNC(=O)C(N)N", "delta_h_a_to_b_kcal_per_mol": -25.7, "delta_g_a_to_b_kcal_per_mol": -25.7, "b_at_equilibrium": ">99"}
{"tautomer_a": "N=C(N)C(O)NCN", "tautomer_b": "NCNC(=O)C(N)N", "delta_h_a_to_b_kcal_per_mol": -12.2, "delta_g_a_to_b_kcal_per_mol": -12.7, "b_at_equilibrium": ">99"}
{"tautomer_a": "NCN=C(O)C(N)O", "tautomer_b": "NCNC(=O)C(N)O", "delta_h_a_to_b_kcal_per_mol": -16.1, "delta_g_a_to_b_kcal_per_mol": -16.0, "b_at_equilibrium": ">99"}
{"tautomer_a": "NCNC(O)=C(N)O", "tautomer_b": "NCNC(=O)C(N)O", "delta_h_a_to_b_kcal_per_mol": -28.7, "delta_g_a_to_b_kcal_per_mol": -28.6, "b_at_equilibrium": ">99"}
{"tautomer_a": "N=C(O)C(O)NCN", "tautomer_b": "NCNC(=O)C(N)O", "delta_h_a_to_b_kcal_per_mol": -16.9, "delta_g_a_to_b_kcal_per_mol": -17.5, "b_at_equilibrium": ">99"}
{"tautomer_a": "NCNC(O)C(N)=O", "tautomer_b": "NCNC(=O)C(N)O", "delta_h_a_to_b_kcal_per_mol": -2.3, "delta_g_a_to_b_kcal_per_mol": -2.4, "b_at_equilibrium": 98}
{"tautomer_a": "C#CC(=N)C(O)OC", "tautomer_b": "C#CC(N)C(=O)OC", "delta_h_a_to_b_kcal_per_mol": -17.1, "delta_g_a_to_b_kcal_per_mol": -17.3, "b_at_equilibrium": ">99"}
{"tautomer_a": "C#CC(N)=C(O)OC", "tautomer_b": "C#CC(N)C(=O)OC", "delta_h_a_to_b_kcal_per_mol": -15.8, "delta_g_a_to_b_kcal_per_mol": -16.0, "b_at_equilibrium": ">99"}